Computed electron affinities of radicals (gas phase, 298.15 K, ±0.6 kcal/mol)

| radical | anion | electron affinity (kcal/mol) |
| --- | --- | --- |
| COc1ccc2c(c1)[N]C(C)=N2 | COc1ccc2nc(C)[n-]c2c1 | 64.0 |
| COc1ccc2c(c1)[N]C(C1CC1)=N2 | COc1ccc2nc(C3CC3)[n-]c2c1 | 63.6 |
| COc1ccc2c(c1)[N]C(C=O)=N2 | COc1ccc2nc(C=O)[n-]c2c1 | 78.1 |
| COc1ccc2c(c1)[N]C(CN)=N2 | COc1ccc2nc(CN)[n-]c2c1 | 67.6 |